# Calculated electron affinities of radicals (gas phase, 298.15 K, machine-learned potential, ±2 kJ/mol)

| radical | anion | electron affinity (kJ/mol) |
| --- | --- | --- |
| COC(=O)[C](c1ccccc1)c1ccccc1 | COC(=O)[C-](c1ccccc1)c1ccccc1 | 175.2 |
| [CH2]C(=O)N(O)c1cc2ccncc2cc1C(C)C | [CH2-]C(=O)N(O)c1cc2ccncc2cc1C(C)C | 238.0 |
| CC(=O)N([O])c1cc2ccncc2cc1C(C)C | CC(=O)N([O-])c1cc2ccncc2cc1C(C)C | 212.5 |
| CC(=O)OOC(=O)CC[O] | CC(=O)OOC(=O)CC[O-] | 262.5 |
| CC=C[CH]C(=O)O | CC=C[CH-]C(=O)O | 160.5 |
| CC=CCC([O])=O | CC=CCC(=O)[O-] | 330.4 |
| O=C([CH]c1cccs1)ON=CB(O)O | O=C([CH-]c1cccs1)ON=CB(O)O | 199.7 |
| [O]B(O)C=NOC(=O)Cc1cccs1 | O=C(Cc1cccs1)ON=CB([O-])O | 365.1 |
| [NH]c1c(C(F)(F)F)cc(C=O)c(C(F)(F)F)c1C=NO | [NH-]c1c(C(F)(F)F)cc(C=O)c(C(F)(F)F)c1C=NO | 326.9 |
| Nc1c(C(F)(F)F)cc(C=O)c(C(F)(F)F)c1C=N[O] | Nc1c(C(F)(F)F)cc(C=O)c(C(F)(F)F)c1C=N[O-] | 284.3 |
| O=C1OC[C]1c1ccc(F)cc1 | O=C1OC[C-]1c1ccc(F)cc1 | 214.8 |